Calculated conformers (isolated molecules, atoms numbered as in the SMILES, hydrogens last, from a machine-learned potential, ±0.4 kJ/mol)

**O[C@H](C[C@@H]1CO1)[C@H](O)C(F)F**

conformer: shape | energy above the lowest (kJ/mol)
- 1: H12-O1-C2-C3 -42°; O1-C2-C3-C4 62°; C2-C3-C4-C5 28°; O1-C2-C7-O8 54°; C2-C7-O8-H20 -41°; hydrogen bond O1-H···O6 1.89 Å; hydrogen bond O8-H···O1 2.15 Å | 0.00
- 2: H12-O1-C2-C3 39°; O1-C2-C3-C4 -68°; C2-C3-C4-C5 124°; O1-C2-C7-O8 -53°; C2-C7-O8-H20 40°; hydrogen bond O1-H···O6 1.97 Å; hydrogen bond O8-H···O1 2.14 Å | 3.01
- 3: H12-O1-C2-C3 72°; O1-C2-C3-C4 62°; C2-C3-C4-C5 145°; O1-C2-C7-O8 57°; C2-C7-O8-H20 -174° | 5.87
- 4: H12-O1-C2-C3 11°; O1-C2-C3-C4 -57°; C2-C3-C4-C5 133°; O1-C2-C7-O8 51°; C2-C7-O8-H20 -43°; hydrogen bond O1-H···O6 1.96 Å; hydrogen bond O8-H···O1 2.20 Å | 7.15
- 5: H12-O1-C2-C3 15°; O1-C2-C3-C4 -60°; C2-C3-C4-C5 136°; O1-C2-C7-O8 37°; C2-C7-O8-H20 -39°; hydrogen bond O1-H···O6 1.97 Å; hydrogen bond O8-H···O1 2.08 Å | 9.92

**O[C@@H](C(F)F)[C@H](O)C[C@@H]1CO1**

- 1: H12-O1-C2-C3 46°; O1-C2-C3-F4 60°; O1-C2-C6-O7 176°; C2-C6-O7-H16 -86°; C2-C6-C8-C9 53°; hydrogen bond O7-H···O11 2.00 Å | 0.00
- 2: H12-O1-C2-C3 -172°; O1-C2-C3-F4 -72°; O1-C2-C6-O7 57°; C2-C6-O7-H16 -163°; C2-C6-C8-C9 177°; hydrogen bond O1-H···O7 2.18 Å; hydrogen bond O7-H···O11 1.88 Å | 1.23
- 3: H12-O1-C2-C3 51°; O1-C2-C3-F4 -49°; O1-C2-C6-O7 -58°; C2-C6-O7-H16 56°; C2-C6-C8-C9 -169° | 3.13
- 4: H12-O1-C2-C3 -84°; O1-C2-C3-F4 -171°; O1-C2-C6-O7 -57°; C2-C6-O7-H16 177°; C2-C6-C8-C9 -171°; hydrogen bond O1-H···O7 2.14 Å; hydrogen bond O7-H···O11 1.97 Å | 4.60
- 5: H12-O1-C2-C3 50°; O1-C2-C3-F4 -49°; O1-C2-C6-O7 -58°; C2-C6-O7-H16 54°; C2-C6-C8-C9 -170° | 7.04

**CN(CN)C(=O)CCN**

- 1: C1-N2-C3-N4 -106°; N2-C3-N4-H15 58°; C1-N2-C5-O6 177°; N2-C5-C7-C8 -173°; C5-C7-C8-N9 66° | 0.00
- 2: C1-N2-C3-N4 -84°; N2-C3-N4-H15 -55°; C1-N2-C5-O6 -5°; N2-C5-C7-C8 -128°; C5-C7-C8-N9 58° | 0.00
- 3: C1-N2-C3-N4 -111°; N2-C3-N4-H15 -62°; C1-N2-C5-O6 -178°; N2-C5-C7-C8 -179°; C5-C7-C8-N9 -66° | 4.46
- 4: C1-N2-C3-N4 -81°; N2-C3-N4-H15 -78°; C1-N2-C5-O6 161°; N2-C5-C7-C8 -172°; C5-C7-C8-N9 64° | 4.66
- 5: C1-N2-C3-N4 -97°; N2-C3-N4-H15 58°; C1-N2-C5-O6 169°; N2-C5-C7-C8 110°; C5-C7-C8-N9 -62° | 6.72

**CN(C)[C@H]1C[C@H](S)C(=O)O1**

- 1: C1-N2-C4-C5 -63°; C5-C6-S7-H21 -163° | 0.00
- 2: C1-N2-C4-C5 -55°; C5-C6-S7-H21 -159° | 0.40
- 3: C1-N2-C4-C5 177°; C5-C6-S7-H21 61° | 7.63
- 4: C1-N2-C4-C5 -63°; C5-C6-S7-H21 -66° | 7.97
- 5: C1-N2-C4-C5 -168°; C5-C6-S7-H21 -155° | 8.71

**CN(C)[C@H]1C[C@@H](S)C(=O)O1**

- 1: C1-N2-C4-C5 170°; C5-C6-S7-H21 152° | 0.00
- 2: C1-N2-C4-C5 -61°; C5-C6-S7-H21 85° | 6.26
- 3: C1-N2-C4-C5 -169°; C5-C6-S7-H21 51° | 7.09
- 4: C1-N2-C4-C5 60°; C5-C6-S7-H21 156° | 10.19
- 5: C1-N2-C4-C5 61°; C5-C6-S7-H21 72° | 15.10

**CS(=O)(=O)CC=C=CN**

- 1: C1-S2-C5-C6 67°; S2-C5-C6-C7 -114°; C7-C8-N9-H17 20° | 0.00
- 2: C1-S2-C5-C6 -179°; S2-C5-C6-C7 84°; C7-C8-N9-H17 25° | 2.75
- 3: C1-S2-C5-C6 -176°; S2-C5-C6-C7 -111°; C7-C8-N9-H17 -19° | 6.71
- 4: C1-S2-C5-C6 -176°; S2-C5-C6-C7 -110°; C7-C8-N9-H17 17° | 7.43